# Proton affinities, calculated (gas phase, 298.15 K, ±0.5 kcal/mol)

## CC(C)CBC(=O)O

ion formed: atom | proton affinity (kcal/mol)
CC(C)CBC(O)=[OH+]: O | 191.6

## C=CCS(=O)(=O)NC

C=CCS(=O)(=[OH+])NC: O | 195.0

## S=C=NCCl

S=C=[NH+]CCl: N | 185.8
[SH+]=C=NCCl: S | 181.1

## CCC(=O)NCS

CCC(=[OH+])NCS: O | 210.4

## CC(=O)ONc1cocn1

CC(=O)ONc1coc[nH+]1: N | 208.9
CC(=O)O[NH2+]c1cocn1: N | 205.3
CC(=[OH+])ONc1cocn1: O | 202.4
CC(=O)[OH+]Nc1cocn1: O | 182.6

## CN(C)c1cc(CCO)cc2ncccc12

CN(C)c1cc(CCO)cc2[nH+]cccc12: N | 235.3
C[NH+](C)c1cc(CCO)cc2ncccc12: N | 226.1
CN(C)c1cc(CC[OH2+])cc2ncccc12: O | 199.7

## CC(=O)ONC(=S)NCCl

CC(=O)ONC(=[SH+])NCCl: S | 211.7
CC(=[OH+])ONC(=S)NCCl: O | 194.1

## N#CC(O)(O)Cc1ccccc1

[NH+]#CC(O)(O)Cc1ccccc1: N | 189.8
N#CC(O)([OH2+])Cc1ccccc1: O | 180.7

## CSC1CN(O)CCO1

CSC1C[NH+](O)CCO1: N | 216.1
C[SH+]C1CN(O)CCO1: S | 201.8
CSC1CN(O)CC[OH+]1: O | 196.0

## O=C(O)CC(=O)c1ccco1

O=C(O)CC(=[OH+])c1ccco1: O | 213.1

## C=CCCCCP(=O)(OC)OC

C=CCCCCP(=[OH+])(OC)OC: O | 216.9
C=CCCCCP(=O)(OC)[OH+]C: O | 191.6